A distorted molecule, computed positions (bohr) and forces (hartree/bohr, ±0.00018). Atoms in the order of the SMILES, hydrogens last

## C=C(CO/C=C\CO)[C@H]1CO1

Energy above the relaxed shape: 0.1771 hartree

Positions:
C1 1.288 5.225 0.190
C2 0.393 3.021 -1.246
C3 2.533 1.500 -2.076
O4 1.944 -0.945 -1.324
C5 2.544 -1.442 1.080
C6 1.609 -3.537 2.585
C7 -0.206 -5.436 1.362
O8 -2.083 -4.446 -0.196
C9 -2.396 2.502 -2.034
C10 -3.741 1.403 0.138
O11 -3.979 3.791 -0.439
H12 -0.453 6.389 0.836
H13 2.856 5.787 0.562
H14 2.234 1.104 -4.337
H15 4.197 1.685 -1.526
H16 3.730 -0.275 2.277
H17 2.097 -3.667 4.353
H18 0.882 -6.935 0.390
H19 -1.129 -6.336 3.047
H20 -1.401 -3.292 -1.535
H21 -2.855 1.759 -3.924
H22 -5.479 0.053 -0.354
H23 -3.248 1.028 2.026

Forces:
C1 -0.3031 -0.1050 -0.0772
C2 0.0498 0.1130 0.0328
C3 -0.1756 -0.0575 -0.1365
O4 -0.0041 -0.0615 0.0208
C5 -0.0272 -0.0773 0.0884
C6 -0.0186 0.0635 -0.1813
C7 0.0190 -0.0087 0.0355
O8 -0.0047 0.0251 -0.0276
C9 0.0825 -0.0290 0.0359
C10 -0.0683 -0.1064 -0.0038
O11 -0.0441 0.1000 -0.0294
H12 0.0382 -0.0130 -0.0082
H13 0.1951 0.0526 0.0424
H14 0.0232 0.0235 0.0462
H15 0.1494 0.0488 0.0422
H16 0.0044 0.0163 -0.0171
H17 0.0304 -0.0064 0.0942
H18 -0.0037 0.0054 0.0025
H19 -0.0006 0.0027 -0.0214
H20 -0.0034 -0.0242 0.0313
H21 -0.0014 0.0168 0.0083
H22 0.0338 0.0299 0.0056
H23 0.0290 -0.0085 0.0162